Calculated enthalpies of isomers (isolated molecules, 298.15 K)

**C5H12N2O (±1.5 kJ/mol)**

isomer,enthalpy above the lowest of these (kJ/mol)
CCN(C)C(=O)CN,0
NN1CCC(O)CC1,106
CN(C)[N@]1C[C@H]1CO,245

**C4H6ClN5O (±2 kJ/mol)**

isomer,enthalpy above the lowest of these (kJ/mol)
NNCOc1cnc(Cl)nn1,0
CCO/N=C/n1nnnc1Cl,119

**C11H17N (±0.9 kJ/mol)**

isomer,enthalpy above the lowest of these (kJ/mol)
CC(C)(C)/C=C(\CC#N)C1CC1,0
CC(C)(C)/C=C(/CC#N)C1CC1,1

**C12H13ClF3N (±3 kJ/mol)**

isomer,enthalpy above the lowest of these (kJ/mol)
Cc1cncc2c1C[C@H](C)[C@@](Cl)(C(F)(F)F)C2,0
CN(/C=C/CCl)Cc1ccc(C(F)(F)F)cc1,124

**C7H10F2O (±0.8 kJ/mol)**

isomer,enthalpy above the lowest of these (kJ/mol)
C=C(C)C/C(O)=C/C(F)F,0
C=C(C)C/C(O)=C\C(F)F,7

**C4H5F2N (±0.7 kJ/mol)**

isomer,enthalpy above the lowest of these (kJ/mol)
N=C/C=C/C(F)F,0
N=C/C=C\C(F)F,11

**C7H6FNOS (±0.9 kJ/mol)**

isomer,enthalpy above the lowest of these (kJ/mol)
O=C(CF)/N=C/c1cccs1,0
O=C(CF)/N=C\c1cccs1,13

**C9H12FN4O3PS (±1.2 kJ/mol)**

isomer,enthalpy above the lowest of these (kJ/mol)
CP(C)[C@]1(F)[C@@H](C(=O)[C@@H](c2nnc[nH]2)[N+](=O)[O-])[C@H]1S,0
CP(C)[C@]1(F)[C@@H](S)[C@@H]1C(=O)[C@@H](c1nnc[nH]1)[N+](=O)[O-],0
CP(C)[C@]1(F)[C@@H](S)[C@@H]1C(=O)[C@H](c1nnc[nH]1)[N+](=O)[O-],2
CP(C)[C@]1(F)[C@@H](C(=O)[C@H](c2nnc[nH]2)[N+](=O)[O-])[C@H]1S,3